Reaction enthalpies from bond strengths (calculated, isolated molecules, 298.15 K, bond dissociation enthalpies in kJ/mol, from a machine-learned potential, ±2 kJ/mol)

CCSSC + chloromethane (CCl) -> methane (C) + CSSCCCl: ΔH -18.5 kJ/mol
  broken: H-C in CCSSC 420.2, C-Cl in chloromethane (CCl) 349.7
  formed: H-C in methane (C) 438.0, C-Cl in CSSCCCl 350.4

CCSSCC(=O)O + chlorine (ClCl) -> O=C(O)Cl + CCSSCCl: ΔH -77.9 kJ/mol
  broken: C-C in CCSSCC(=O)O 355.5, Cl-Cl in chlorine (ClCl) 242.0
  formed: C-Cl in O=C(O)Cl 352.0, C-Cl in CCSSCCl 323.4

COC(=O)CSSC + methane (C) -> COC(=O)CSC + methanethiol (CS): ΔH 37.6 kJ/mol
  broken: S-S in COC(=O)CSSC 274.6, C-H in methane (C) 438.0
  formed: S-C in COC(=O)CSC 314.7, S-H in methanethiol (CS) 360.3

COC(=O)CSSCCN + methane (C) -> CCCSSCC(=O)OC + ammonia (N): ΔH -24.2 kJ/mol
  broken: C-N in COC(=O)CSSCCN 358.2, C-H in methane (C) 438.0
  formed: C-C in CCCSSCC(=O)OC 371.8, N-H in ammonia (N) 448.6